Conformers, calculated (gas phase, atoms numbered as in the SMILES, hydrogens last, machine-learned potential, ±0.004 eV)

**C#C[C@@H](O)Cc1cc([C@@H](O)C[C@H](C)OCC)c(C)s1**

conformer  shape                                                                                                                           energy above the lowest (eV)
1          C2-C3-O4-H22 171°; C2-C3-C5-C6 -180°; C3-C5-C6-C7 92°; C7-C8-C9-O10 -51°; C8-C9-O10-H27 -60°                                    0.000
2          C2-C3-O4-H22 -44°; C2-C3-C5-C6 63°; C3-C5-C6-C7 -105°; C7-C8-C9-O10 144°; C8-C9-O10-H27 164°; hydrogen bond O10-H···O14 1.90 Å  0.036
3          C2-C3-O4-H22 -176°; C2-C3-C5-C6 -178°; C3-C5-C6-C7 86°; C7-C8-C9-O10 169°; C8-C9-O10-H27 -58°                                   0.058
4          C2-C3-O4-H22 -45°; C2-C3-C5-C6 62°; C3-C5-C6-C7 -95°; C7-C8-C9-O10 -23°; C8-C9-O10-H27 -57°                                     0.093
5          C2-C3-O4-H22 -32°; C2-C3-C5-C6 -53°; C3-C5-C6-C7 115°; C7-C8-C9-O10 -51°; C8-C9-O10-H27 -47°                                    0.105

**C#C[C@@H](O)Cc1cc([C@H](O)C[C@@H](C)OCC)c(C)s1**

conformer  shape                                                                                                                            energy above the lowest (eV)
1          C2-C3-O4-H22 61°; C2-C3-C5-C6 -59°; C3-C5-C6-C7 96°; C7-C8-C9-O10 65°; C8-C9-O10-H27 -179°                                       0.000
2          C2-C3-O4-H22 -49°; C2-C3-C5-C6 175°; C3-C5-C6-C7 90°; C7-C8-C9-O10 70°; C8-C9-O10-H27 -46°                                       0.065
3          C2-C3-O4-H22 -173°; C2-C3-C5-C6 63°; C3-C5-C6-C7 -102°; C7-C8-C9-O10 51°; C8-C9-O10-H27 53°                                      0.073
4          C2-C3-O4-H22 -55°; C2-C3-C5-C6 172°; C3-C5-C6-C7 80°; C7-C8-C9-O10 -145°; C8-C9-O10-H27 -162°; hydrogen bond O10-H···O14 1.90 Å  0.086
5          C2-C3-O4-H22 -31°; C2-C3-C5-C6 -53°; C3-C5-C6-C7 111°; C7-C8-C9-O10 104°; C8-C9-O10-H27 -167°; hydrogen bond O10-H···O14 1.93 Å  0.113

**C#C[C@@H](O)Cc1cc([C@H](O)C[C@H](C)OCC)c(C)s1**

conformer  shape                                                                                                                           energy above the lowest (eV)
1          C2-C3-O4-H22 41°; C2-C3-C5-C6 64°; C3-C5-C6-C7 75°; C7-C8-C9-O10 -176°; C8-C9-O10-H27 -84°; hydrogen bond O10-H···O14 1.93 Å    0.000
2          C2-C3-O4-H22 60°; C2-C3-C5-C6 -63°; C3-C5-C6-C7 89°; C7-C8-C9-O10 25°; C8-C9-O10-H27 54°                                        0.035
3          C2-C3-O4-H22 59°; C2-C3-C5-C6 -62°; C3-C5-C6-C7 94°; C7-C8-C9-O10 111°; C8-C9-O10-H27 -44°                                      0.043
4          C2-C3-O4-H22 46°; C2-C3-C5-C6 61°; C3-C5-C6-C7 -102°; C7-C8-C9-O10 -165°; C8-C9-O10-H27 -81°; hydrogen bond O10-H···O14 1.93 Å  0.062
5          C2-C3-O4-H22 44°; C2-C3-C5-C6 62°; C3-C5-C6-C7 -98°; C7-C8-C9-O10 29°; C8-C9-O10-H27 -157°; hydrogen bond O10-H···O14 1.90 Å    0.075

**Sc1ncn[nH]1**

conformer  shape             energy above the lowest (eV)
1          H7-S1-C2-N3 2°    0.000
2          H7-S1-C2-N3 179°  0.050

**C=C[C@@H](S)N=C=O**

conformer  shape                                                   energy above the lowest (eV)
1          C1-C2-C3-S4 -121°; C2-C3-S4-H12 52°; C2-C3-N5-C6 -149°  0.000
2          C1-C2-C3-S4 113°; C2-C3-S4-H12 178°; C2-C3-N5-C6 -65°   0.054
3          C1-C2-C3-S4 114°; C2-C3-S4-H12 50°; C2-C3-N5-C6 -70°    0.076
4          C1-C2-C3-S4 113°; C2-C3-S4-H12 -59°; C2-C3-N5-C6 175°   0.092

**O=C1[C@@H](OC(F)(F)F)CC[C@@H]1c1ccc(Cl)cc1**

conformer  shape                                                      energy above the lowest (eV)
1          C2-C3-O4-C5 -145°; C3-O4-C5-F6 -56°; C10-C11-C12-C13 112°  0.000
2          C2-C3-O4-C5 -154°; C3-O4-C5-F6 -59°; C10-C11-C12-C13 99°   0.003
3          C2-C3-O4-C5 -112°; C3-O4-C5-F6 58°; C10-C11-C12-C13 12°    0.004
4          C2-C3-O4-C5 77°; C3-O4-C5-F6 79°; C10-C11-C12-C13 -176°    0.057
5          C2-C3-O4-C5 -112°; C3-O4-C5-F6 59°; C10-C11-C12-C13 -9°    0.062